Conformers (calculated, isolated molecules, atoms numbered as in the SMILES, hydrogens last, from a machine-learned potential, ±0.4 kJ/mol)

O=[N+]([O-])[C@@H](O)[C@@H](O)Cc1ccc(Cl)cc1

conformer: shape | relative energy (kJ/mol)
1: O1-N2-C4-O5 128°; N2-C4-O5-H17 86°; N2-C4-C6-O7 -75°; C4-C6-O7-H19 63°; C4-C6-C8-C9 66°; hydrogen bond O5-H···O7 2.14 Å; hydrogen bond O7-H···O3 2.15 Å | 0.0
2: O1-N2-C4-O5 130°; N2-C4-O5-H17 87°; N2-C4-C6-O7 -78°; C4-C6-O7-H19 64°; C4-C6-C8-C9 168°; hydrogen bond O5-H···O7 2.11 Å; hydrogen bond O7-H···O3 2.20 Å | 4.9
3: O1-N2-C4-O5 -21°; N2-C4-O5-H17 56°; N2-C4-C6-O7 178°; C4-C6-O7-H19 51°; C4-C6-C8-C9 -65° | 6.3
4: O1-N2-C4-O5 175°; N2-C4-O5-H17 -7°; N2-C4-C6-O7 -55°; C4-C6-O7-H19 -57°; C4-C6-C8-C9 60°; hydrogen bond O5-H···O3 1.92 Å | 6.3
5: O1-N2-C4-O5 24°; N2-C4-O5-H17 -36°; N2-C4-C6-O7 72°; C4-C6-O7-H19 -64°; C4-C6-C8-C9 174°; hydrogen bond O5-H···O1 2.06 Å; hydrogen bond O7-H···O3 2.06 Å | 8.1

O=[N+]([O-])[C@@H](O)[C@H](O)Cc1ccc(Cl)cc1

1: O1-N2-C4-O5 -177°; N2-C4-O5-H17 -13°; N2-C4-C6-O7 -61°; C4-C6-O7-H19 -56°; C4-C6-C8-C9 -61°; hydrogen bond O5-H···O3 1.94 Å | 0.0
2: O1-N2-C4-O5 142°; N2-C4-O5-H17 81°; N2-C4-C6-O7 -76°; C4-C6-O7-H19 69°; C4-C6-C8-C9 -174°; hydrogen bond O5-H···O7 2.16 Å | 1.6
3: O1-N2-C4-O5 -15°; N2-C4-O5-H17 65°; N2-C4-C6-O7 -67°; C4-C6-O7-H19 178°; C4-C6-C8-C9 -63° | 4.4
4: O1-N2-C4-O5 -27°; N2-C4-O5-H17 32°; N2-C4-C6-O7 -168°; C4-C6-O7-H19 44°; C4-C6-C8-C9 57°; hydrogen bond O5-H···O1 2.04 Å; hydrogen bond O7-H···O5 2.17 Å | 4.8
5: O1-N2-C4-O5 -54°; N2-C4-O5-H17 92°; N2-C4-C6-O7 -81°; C4-C6-O7-H19 63°; C4-C6-C8-C9 56°; hydrogen bond O5-H···O7 2.10 Å; hydrogen bond O7-H···O1 2.19 Å | 5.7

Nc1nc(N[C@@]23CCCCCN[C@@H]2[C@@H](S)CNC3)n[nH]1

1: H21-N1-C2-N3 -141°; N3-C4-N5-C6 -160°; C4-N5-C6-C7 49°; C13-C14-S15-H37 66°; N5 on C6 equatorial; C7 on C6 axial; N12 on C13 equatorial; S15 on C14 equatorial; hydrogen bond N5-H···N12 2.29 Å | 0.0
2: H21-N1-C2-N3 140°; N3-C4-N5-C6 -158°; C4-N5-C6-C7 49°; C13-C14-S15-H37 -75°; N5 on C6 equatorial; C7 on C6 axial; N12 on C13 equatorial; S15 on C14 equatorial; hydrogen bond N5-H···N12 2.29 Å | 1.9
3: H21-N1-C2-N3 -13°; N3-C4-N5-C6 -158°; C4-N5-C6-C7 49°; C13-C14-S15-H37 172°; N5 on C6 equatorial; C7 on C6 axial; N12 on C13 equatorial; S15 on C14 equatorial; hydrogen bond N5-H···N12 2.28 Å | 2.0
4: H21-N1-C2-N3 -12°; N3-C4-N5-C6 34°; C4-N5-C6-C7 46°; C13-C14-S15-H37 67°; N5 on C6 equatorial; C7 on C6 axial; N12 on C13 equatorial; S15 on C14 equatorial; hydrogen bond N5-H···N12 2.26 Å | 3.8
5: H21-N1-C2-N3 142°; N3-C4-N5-C6 31°; C4-N5-C6-C7 46°; C13-C14-S15-H37 -76°; N5 on C6 equatorial; C7 on C6 axial; N12 on C13 equatorial; S15 on C14 equatorial; hydrogen bond N5-H···N12 2.27 Å | 5.7

Nc1nc(N[C@@]23CCCCCN[C@@H]2[C@H](S)CNC3)n[nH]1

1: H21-N1-C2-N3 -12°; N3-C4-N5-C6 43°; C4-N5-C6-C7 -94°; C13-C14-S15-H37 -57°; N5 on C6 axial; C7 on C6 equatorial; N12 on C13 axial; S15 on C14 equatorial; hydrogen bond N5-H···N17 2.21 Å | 0.0
2: H21-N1-C2-N3 -142°; N3-C4-N5-C6 147°; C4-N5-C6-C7 -75°; C13-C14-S15-H37 178°; N5 on C6 axial; C7 on C6 equatorial; N12 on C13 axial; S15 on C14 equatorial | 11.4
3: H21-N1-C2-N3 146°; N3-C4-N5-C6 43°; C4-N5-C6-C7 -111°; C13-C14-S15-H37 54°; N5 on C6 axial; C7 on C6 equatorial; N12 on C13 axial; S15 on C14 equatorial | 20.2
4: H21-N1-C2-N3 16°; N3-C4-N5-C6 43°; C4-N5-C6-C7 -109°; C13-C14-S15-H37 -91°; N5 on C6 axial; C7 on C6 equatorial; N12 on C13 axial; S15 on C14 equatorial | 23.3
5: H21-N1-C2-N3 15°; N3-C4-N5-C6 59°; C4-N5-C6-C7 54°; C13-C14-S15-H37 166°; N5 on C6 axial; C7 on C6 equatorial; N12 on C13 axial; S15 on C14 equatorial | 29.9